Computed positions (nm), relaxed molecules. Atoms in the order of the SMILES, hydrogens last

N[C@@H](O)Cc1ccc([N+](=O)[O-])cc1

Bonds of each atom but hydrogen, with their lengths:
N1: C2 0.1434, H14 0.1010, H15 0.1012
C2: N1 0.1434, O3 0.1429, C4 0.1526, H16 0.1094
O3: C2 0.1429, H17 0.0960
C4: C2 0.1526, C5 0.1503, H18 0.1090, H19 0.1088
C5: C4 0.1503, C6 0.1398, C13 0.1395
C6: C5 0.1398, C7 0.1387, H20 0.1080
C7: C6 0.1387, C8 0.1387, H21 0.1079
C8: C7 0.1387, N9 0.1468, C12 0.1385
N9: C8 0.1468, O10 0.1223, O11 0.1222
O10: N9 0.1223
O11: N9 0.1222
C12: C8 0.1385, C13 0.1390, H22 0.1077
C13: C5 0.1395, C12 0.1390, H23 0.1080

23
N[C@@H](O)Cc1ccc([N+](=O)[O-])cc1
N 0.2407 0.0029 -0.1295
C 0.2539 0.0609 0.0010
O 0.2116 0.1970 0.0108
C 0.1708 -0.0162 0.1032
C 0.0258 -0.0264 0.0649
C -0.0616 0.0803 0.0875
C -0.1949 0.0722 0.0502
C -0.2399 -0.0443 -0.0101
N -0.3810 -0.0539 -0.0494
O -0.4187 -0.1585 -0.1004
O -0.4524 0.0432 -0.0291
C -0.1563 -0.1521 -0.0342
C -0.0230 -0.1419 0.0037
H 0.3045 0.0445 -0.1959
H 0.1463 0.0134 -0.1643
H 0.3593 0.0539 0.0293
H 0.2596 0.2480 -0.0548
H 0.1808 0.0344 0.1992
H 0.2137 -0.1158 0.1122
H -0.0241 0.1704 0.1337
H -0.2637 0.1535 0.0672
H -0.1955 -0.2408 -0.0810
H 0.0440 -0.2247 -0.0144

CC(=O)O/C=C/[C@@H]1C[C@@H]1F

Bonds of each atom but hydrogen, with their lengths:
C1: C2 0.1497, H11 0.1083, H12 0.1087, H13 0.1088
C2: C1 0.1497, O3 0.1201, O4 0.1360
O3: C2 0.1201
O4: C2 0.1360, C5 0.1383
C5: O4 0.1383, C6 0.1327, H14 0.1079
C6: C5 0.1327, C7 0.1471, H15 0.1083
C7: C6 0.1471, C8 0.1526, C9 0.1497, H16 0.1081
C8: C7 0.1526, C9 0.1482, H17 0.1078, H18 0.1080
C9: C7 0.1497, C8 0.1482, F10 0.1367, H19 0.1079
F10: C9 0.1367

19
CC(=O)O/C=C/[C@@H]1C[C@@H]1F
C 0.0991 0.3891 0.0050
C 0.0144 0.2776 0.0579
O -0.0693 0.2868 0.1435
O 0.0452 0.1613 -0.0055
C -0.0261 0.0488 0.0318
C 0.0029 -0.0681 -0.0240
C -0.0691 -0.1914 0.0114
C 0.0090 -0.3220 0.0225
C -0.0841 -0.2999 -0.0907
F -0.0284 -0.2784 -0.2137
H 0.0741 0.4808 0.0569
H 0.0820 0.4003 -0.1018
H 0.2042 0.3650 0.0192
H -0.1027 0.0656 0.1059
H 0.0817 -0.0741 -0.0980
H -0.1524 -0.1789 0.0791
H -0.0180 -0.3925 0.0994
H 0.1142 -0.3157 -0.0011
H -0.1768 -0.3547 -0.0981

CS/C(C)=C/c1ccc(N)cc1

Bonds of each atom but hydrogen, with their lengths:
C1: S2 0.1806, H13 0.1087, H14 0.1088, H15 0.1087
S2: C1 0.1806, C3 0.1768
C3: S2 0.1768, C4 0.1499, C5 0.1345
C4: C3 0.1499, H16 0.1087, H17 0.1090, H18 0.1092
C5: C3 0.1345, C6 0.1469, H19 0.1086
C6: C5 0.1469, C7 0.1399, C12 0.1398
C7: C6 0.1399, C8 0.1386, H20 0.1081
C8: C7 0.1386, C9 0.1395, H21 0.1083
C9: C8 0.1395, N10 0.1397, C11 0.1395
N10: C9 0.1397, H22 0.1006, H23 0.1005
C11: C9 0.1395, C12 0.1386, H24 0.1083
C12: C6 0.1398, C11 0.1386, H25 0.1083

25
CS/C(C)=C/c1ccc(N)cc1
C 0.1101 -0.2147 0.3948
S 0.0530 -0.0467 0.3611
C 0.0109 -0.0542 0.1896
C -0.0797 -0.1649 0.1449
C 0.0567 0.0458 0.1122
C 0.0206 0.0745 -0.0273
C -0.1086 0.0581 -0.0784
C -0.1383 0.0883 -0.2104
C -0.0396 0.1368 -0.2963
N -0.0678 0.1613 -0.4309
C 0.0892 0.1556 -0.2460
C 0.1178 0.1258 -0.1137
H 0.1885 -0.2434 0.3252
H 0.1512 -0.2122 0.4955
H 0.0288 -0.2868 0.3922
H -0.0810 -0.1730 0.0365
H -0.0463 -0.2604 0.1855
H -0.1817 -0.1488 0.1805
H 0.1291 0.1133 0.1568
H -0.1879 0.0240 -0.0133
H -0.2393 0.0750 -0.2472
H -0.0067 0.2284 -0.4743
H -0.1643 0.1823 -0.4497
H 0.1670 0.1939 -0.3108
H 0.2181 0.1421 -0.0763